**Reaction enthalpies from bond strengths (computed, gas phase, 298.15 K, bond dissociation enthalpies in kcal/mol, from a machine-learned potential, ±0.5 kcal/mol)**

CC(C)c1cc(C2CC2)on1 + methane (C) → Cc1cc(C(C)C)no1 + cyclopropane (C1CC1): ΔH 4.2 kcal/mol
  broken: C-C in CC(C)c1cc(C2CC2)on1 120.1, C-H in methane (C) 104.7
  formed: C-C in Cc1cc(C(C)C)no1 111.9, C-H in cyclopropane (C1CC1) 108.7

CC(C)c1cc(F)on1 + chlorine (ClCl) → hydrogen chloride (Cl) + CC(CCl)c1cc(F)on1: ΔH -27.8 kcal/mol
  broken: H-C in CC(C)c1cc(F)on1 102.2, Cl-Cl in chlorine (ClCl) 57.8
  formed: H-Cl in hydrogen chloride (Cl) 103.0, C-Cl in CC(CCl)c1cc(F)on1 84.8

CC(C)c1cc(O)no1 + chlorine (ClCl) → hydrogen chloride (Cl) + CC(C)c1onc(O)c1Cl: ΔH -24.5 kcal/mol
  broken: H-C in CC(C)c1cc(O)no1 122.2, Cl-Cl in chlorine (ClCl) 57.8
  formed: H-Cl in hydrogen chloride (Cl) 103.0, C-Cl in CC(C)c1onc(O)c1Cl 101.5

CC(C)c1ccno1 + chlorine (ClCl) → CC(C)(Cl)c1ccno1 + hydrogen chloride (Cl): ΔH -30.3 kcal/mol
  broken: C-H in CC(C)c1ccno1 84.5, Cl-Cl in chlorine (ClCl) 57.8
  formed: C-Cl in CC(C)(Cl)c1ccno1 69.6, H-Cl in hydrogen chloride (Cl) 103.0